Relaxed molecules, calculated positions (Å). Atoms in the order of the SMILES, hydrogens last

O[C@H](CC(F)F)[C@@H](O)C(F)(F)F:

Positions:
O1 -1.21 0.24 -1.15
C2 0.09 0.08 -0.62
C3 0.16 -1.30 -0.01
C4 0.03 -2.36 -1.06
F5 0.07 -3.59 -0.48
F6 1.09 -2.29 -1.92
C7 0.45 1.22 0.33
O8 0.21 2.40 -0.40
C9 -0.32 1.27 1.65
F10 -0.02 2.41 2.29
F11 -1.64 1.23 1.51
F12 0.04 0.26 2.45
H13 -1.29 1.14 -1.46
H14 0.83 0.15 -1.43
H15 1.11 -1.45 0.51
H16 -0.65 -1.43 0.71
H17 -0.88 -2.29 -1.65
H18 1.50 1.12 0.61
H19 0.41 3.16 0.15

Angles: O1–C2–C3 107°, O1–C2–C7 111°, C3–C2–C7 115°, C2–C3–C4 111°, C3–C4–F5 110°, C3–C4–F6 110°, F5–C4–F6 107°, C2–C7–O8 105°, C2–C7–C9 116°, O8–C7–C9 110°, C7–C9–F10 109°, C7–C9–F11 114°, C7–C9–F12 111°, F10–C9–F11 107°, F10–C9–F12 107°, F11–C9–F12 108°

CS(=O)(=O)/C=C(\C1CCC1)C1CC1:

Positions:
C1 -1.88 -2.62 -0.82
S2 -1.48 -1.32 -1.96
O3 -1.32 -1.91 -3.25
O4 -2.45 -0.28 -1.77
C5 0.11 -0.78 -1.46
C6 0.38 0.04 -0.43
C7 -0.66 0.65 0.45
C8 -0.35 0.96 1.94
C9 -1.20 2.24 1.79
C10 -0.97 2.16 0.27
C11 1.79 0.42 -0.13
C12 2.97 -0.30 -0.70
C13 2.61 -0.50 0.74
H14 -2.85 -2.99 -1.13
H15 -1.13 -3.40 -0.91
H16 -1.92 -2.21 0.18
H17 0.88 -1.15 -2.12
H18 -1.60 0.11 0.38
H19 0.70 1.21 2.09
H20 -0.65 0.22 2.68
H21 -2.25 2.05 2.04
H22 -0.87 3.14 2.31
H23 -1.79 2.40 -0.41
H24 -0.08 2.72 -0.03
H25 1.93 1.47 0.06
H26 3.84 0.30 -0.93
H27 2.81 -1.13 -1.38
H28 2.16 -1.44 1.01
H29 3.24 -0.05 1.50

Angles: C1–S2–O3 108°, C1–S2–O4 107°, C1–S2–C5 104°, O3–S2–O4 120°, O3–S2–C5 106°, O4–S2–C5 111°, S2–C5–C6 126°, C5–C6–C7 124°, C5–C6–C11 120°, C7–C6–C11 116°, C6–C7–C8 121°, C6–C7–C10 118°, C8–C7–C10 88°, C7–C8–C9 88°, C8–C9–C10 88°, C7–C10–C9 88°, C6–C11–C12 123°, C6–C11–C13 118°, C12–C11–C13 60°, C11–C12–C13 61°, C11–C13–C12 60°

O=C(O)c1ccnc([SiH3])n1:

Positions:
O1 -0.83 1.96 2.88
C2 -0.10 1.69 1.97
O3 1.05 2.32 1.74
C4 -0.39 0.59 0.99
C5 -1.55 -0.16 1.08
C6 -1.71 -1.15 0.12
N7 -0.82 -1.36 -0.85
C8 0.27 -0.57 -0.86
Si9 1.51 -0.90 -2.25
N10 0.52 0.40 0.03
H11 1.44 1.90 0.95
H12 -2.26 0.02 1.87
H13 -2.58 -1.79 0.12
H14 1.98 -2.29 -2.13
H15 0.83 -0.71 -3.54
H16 2.63 0.04 -2.11

Angles: O1–C2–O3 123°, O1–C2–C4 123°, O3–C2–C4 114°, C2–C4–C5 121°, C2–C4–N10 116°, C5–C4–N10 123°, C4–C5–C6 116°, C5–C6–N7 123°, C6–N7–C8 117°, N7–C8–Si9 116°, N7–C8–N10 125°, Si9–C8–N10 119°, C4–N10–C8 117°

O=[N+]([O-])c1ccc(CS)cc1:

Positions:
O1 -1.03 -3.72 -0.63
N2 -1.65 -2.67 -0.56
O3 -2.87 -2.57 -0.62
C4 -0.88 -1.43 -0.38
C5 -1.55 -0.22 -0.35
C6 -0.80 0.94 -0.18
C7 0.58 0.89 -0.04
C8 1.36 2.15 0.17
S9 1.95 2.33 1.88
C10 1.23 -0.35 -0.08
C11 0.50 -1.52 -0.26
H12 -2.62 -0.20 -0.45
H13 -1.31 1.89 -0.16
H14 2.27 2.15 -0.43
H15 0.77 3.02 -0.11
H16 0.75 2.21 2.46
H17 2.30 -0.40 0.03
H18 0.98 -2.49 -0.29

Angles: O1–N2–O3 125°, O1–N2–C4 118°, O3–N2–C4 117°, N2–C4–C5 119°, N2–C4–C11 118°, C5–C4–C11 122°, C4–C5–C6 118°, C5–C6–C7 121°, C6–C7–C8 120°, C6–C7–C10 119°, C8–C7–C10 120°, C7–C8–S9 113°, C7–C10–C11 120°, C4–C11–C10 119°

CC(=O)C/C=C(/C)F:

Positions:
C1 1.15 1.93 -2.15
C2 0.63 0.62 -1.61
O3 0.87 -0.43 -2.15
C4 -0.22 0.72 -0.36
C5 -0.52 -0.61 0.25
C6 -0.51 -0.85 1.55
C7 -0.79 -2.13 2.26
F8 -0.23 0.15 2.41
H9 1.58 1.78 -3.13
H10 1.90 2.32 -1.47
H11 0.35 2.67 -2.20
H12 -1.15 1.23 -0.66
H13 0.26 1.38 0.35
H14 -0.74 -1.44 -0.41
H15 -1.63 -2.01 2.94
H16 0.08 -2.43 2.85
H17 -1.02 -2.91 1.54

Angles: C1–C2–O3 122°, C1–C2–C4 116°, O3–C2–C4 123°, C2–C4–C5 113°, C4–C5–C6 124°, C5–C6–C7 129°, C5–C6–F8 120°, C7–C6–F8 112°

C=Cc1cccnc1CN:

Positions:
C1 -1.02 0.13 -2.70
C2 -0.99 -0.16 -1.40
C3 0.21 -0.03 -0.55
C4 1.49 -0.22 -1.06
C5 2.59 -0.10 -0.22
C6 2.36 0.21 1.12
N7 1.14 0.40 1.63
C8 0.09 0.28 0.81
C9 -1.25 0.51 1.46
N10 -1.93 -0.78 1.64
H11 -1.92 0.00 -3.28
H12 -0.15 0.51 -3.22
H13 -1.88 -0.52 -0.91
H14 1.62 -0.49 -2.10
H15 3.59 -0.24 -0.58
H16 3.19 0.30 1.81
H17 -1.08 1.06 2.38
H18 -1.87 1.13 0.81
H19 -1.38 -1.36 2.26
H20 -2.82 -0.63 2.10

Angles: C1–C2–C3 124°, C2–C3–C4 122°, C2–C3–C8 121°, C4–C3–C8 118°, C3–C4–C5 120°, C4–C5–C6 118°, C5–C6–N7 123°, C6–N7–C8 118°, C3–C8–N7 123°, C3–C8–C9 122°, N7–C8–C9 115°, C8–C9–N10 109°